## Enthalpies of homolysis, calculated (gas phase, 298.15 K, from a machine-learned potential, ±0.6 kcal/mol)

### CN(C)CC(C#N)c1ccc(F)cc1

bond: radicals formed | enthalpy of homolysis (kcal/mol)
C-F: CN(C)CC(C#N)c1cc[c]cc1 + [F] | 126.6
C-H: CN(C)CC(C#N)c1c[c]c(F)cc1 + [H] | 115.3
C-H: CN(C)CC(C#N)c1[c]cc(F)cc1 + [H] | 113.0
C-C: CN(C)C[CH]c1ccc(F)cc1 + [C]#N | 106.6
C-C: CN(C)C[CH]C#N + Fc1cc[c]cc1 | 94.0
C-H: CN(C)[CH]C(C#N)c1ccc(F)cc1 + [H] | 92.2
C-H: [CH2]N(C)CC(C#N)c1ccc(F)cc1 + [H] | 91.3
C-N: C[N]C + [CH2]C(C#N)c1ccc(F)cc1 | 81.1
C-H: CN(C)C[C](C#N)c1ccc(F)cc1 + [H] | 80.2
C-N: [CH3] + C[N]CC(C#N)c1ccc(F)cc1 | 78.1
C-C: [CH2]N(C)C + N#C[CH]c1ccc(F)cc1 | 62.7

### NC(=S)Cc1ccc(Cl)cc1

C-H: NC(=S)Cc1c[c]c(Cl)cc1 + [H] | 114.5
C-H: NC(=S)Cc1[c]cc(Cl)cc1 + [H] | 112.9
C-N: [NH2] + S=[C]Cc1ccc(Cl)cc1 | 99.9
C-Cl: NC(=S)Cc1cc[c]cc1 + [Cl] | 96.8
N-H: [NH]C(=S)Cc1ccc(Cl)cc1 + [H] | 95.6
C-C: [CH2]C(N)=S + Clc1cc[c]cc1 | 94.2
C-H: NC(=S)[CH]c1ccc(Cl)cc1 + [H] | 84.3
C-C: N[C]=S + [CH2]c1ccc(Cl)cc1 | 72.8

### C#CC(C=C)CC(C=C)CCl

C-H: [C]#CC(C=C)CC(C=C)CCl + [H] | 132.9
C-H: [CH]=CC(C#C)CC(C=C)CCl + [H] | 111.9
C-H: [CH]=CC(CCl)CC(C#C)C=C + [H] | 111.5
C-C: [C]#C + C=C[CH]CC(C=C)CCl | 109.6
C-H: C#CC([C]=C)CC(C=C)CCl + [H] | 109.0
C-H: C#CC(C=C)CC([C]=C)CCl + [H] | 108.2
C-H: C#CC([CH]C(C=C)CCl)C=C + [H] | 101.4
C-C: C#CC(C=C)C[CH]CCl + [CH]=C | 98.8
C-H: C#CC(C=C)CC([CH]Cl)C=C + [H] | 97.6
C-C: C#C[CH]CC(C=C)CCl + [CH]=C | 88.6
C-Cl: C#CC(C=C)CC([CH2])C=C + [Cl] | 85.3
C-H: C#CC(C=C)C[C](C=C)CCl + [H] | 84.4
C-C: C#CC([CH2])C=C + C=C[CH]CCl | 77.7
C-H: C#C[C](C=C)CC(C=C)CCl + [H] | 76.5
C-C: C#CC(C=C)C[CH]C=C + [CH2]Cl | 74.3
C-C: C#C[CH]C=C + [CH2]C(C=C)CCl | 69.1

### COCCN(C=O)Cc1ccc([N+](=O)[O-])cc1

C-H: COCCN(C=O)Cc1c[c]c([N+](=O)[O-])cc1 + [H] | 115.3
C-H: COCCN(C=O)Cc1[c]cc([N+](=O)[O-])cc1 + [H] | 112.9
C-C: [CH2]N(C=O)CCOC + O=[N+]([O-])c1cc[c]cc1 | 97.5
C-H: [CH2]OCCN(C=O)Cc1ccc([N+](=O)[O-])cc1 + [H] | 97.0
C-N: [CH2]COC + O=C[N]Cc1ccc([N+](=O)[O-])cc1 | 96.6
C-N: COCC[N]Cc1ccc([N+](=O)[O-])cc1 + [CH]=O | 94.9
C-H: CO[CH]CN(C=O)Cc1ccc([N+](=O)[O-])cc1 + [H] | 94.5
C-H: COCCN([C]=O)Cc1ccc([N+](=O)[O-])cc1 + [H] | 94.5
C-H: COC[CH]N(C=O)Cc1ccc([N+](=O)[O-])cc1 + [H] | 94.4
C-O: C[O] + [CH2]CN(C=O)Cc1ccc([N+](=O)[O-])cc1 | 86.9
C-H: COCCN([CH]c1ccc([N+](=O)[O-])cc1)C=O + [H] | 86.6
C-O: [CH3] + [O]CCN(C=O)Cc1ccc([N+](=O)[O-])cc1 | 84.5
C-N: COCC[N]C=O + [CH2]c1ccc([N+](=O)[O-])cc1 | 82.2
C-C: [CH2]OC + [CH2]N(C=O)Cc1ccc([N+](=O)[O-])cc1 | 81.5
C-N: COCCN(C=O)Cc1cc[c]cc1 + O=[N+][O-] | 73.8